Reaction enthalpies from bond strengths (computed, isolated molecules, 298.15 K, bond dissociation enthalpies in kJ/mol, ±2 kJ/mol):

CC(C)c1cc(C(C)(C)C)n[nH]1 + methane, C -> Cc1cc(C(C)(C)C)n[nH]1 + propane, CCC; broken C-C in CC(C)c1cc(C(C)(C)C)n[nH]1 452.3, C-H in methane, C 438.0; formed C-C in Cc1cc(C(C)(C)C)n[nH]1 462.9, C-H in propane, CCC 411.8; ΔH 890.3 - 874.7 = 15.6 kJ/mol

CC(C)OC(=O)CC(C)(C)C + ammonia, N -> CC(C)N + CC(C)(C)CC(=O)O; broken C-O in CC(C)OC(=O)CC(C)(C)C 377.4, N-H in ammonia, N 448.6; formed C-N in CC(C)N 359.6, O-H in CC(C)(C)CC(=O)O 454.9; ΔH 826.0 - 814.5 = 11.5 kJ/mol